# Enthalpies of homolysis (calculated, isolated molecules, 298.15 K, from a machine-learned potential, ±0.5 kcal/mol)

## CCCN=CCCl

{"bond": "C-Cl", "radicals_formed": "[CH2]C=NCCC + [Cl]", "enthalpy_of_homolysis_kcal_per_mol": 72.3}
{"bond": "C-N", "radicals_formed": "[CH2]CC + [N]=CCCl", "enthalpy_of_homolysis_kcal_per_mol": 77.4}
{"bond": "C-C", "radicals_formed": "[CH2]C + [CH2]N=CCCl", "enthalpy_of_homolysis_kcal_per_mol": 77.7}
{"bond": "C-H", "radicals_formed": "CC[CH]N=CCCl + [H]", "enthalpy_of_homolysis_kcal_per_mol": 85.8}
{"bond": "C-H", "radicals_formed": "CCCN=C[CH]Cl + [H]", "enthalpy_of_homolysis_kcal_per_mol": 87.1}
{"bond": "C-C", "radicals_formed": "[CH]=NCCC + [CH2]Cl", "enthalpy_of_homolysis_kcal_per_mol": 87.6}
{"bond": "C-C", "radicals_formed": "[CH3] + [CH2]CN=CCCl", "enthalpy_of_homolysis_kcal_per_mol": 90.6}
{"bond": "C-H", "radicals_formed": "CCCN=[C]CCl + [H]", "enthalpy_of_homolysis_kcal_per_mol": 99.0}
{"bond": "C-H", "radicals_formed": "C[CH]CN=CCCl + [H]", "enthalpy_of_homolysis_kcal_per_mol": 100.1}
{"bond": "C-H", "radicals_formed": "[CH2]CCN=CCCl + [H]", "enthalpy_of_homolysis_kcal_per_mol": 101.9}

## CCCN=CCOC

{"bond": "C-O", "radicals_formed": "[CH2]C=NCCC + C[O]", "enthalpy_of_homolysis_kcal_per_mol": 72.7}
{"bond": "C-N", "radicals_formed": "[CH2]CC + COCC=[N]", "enthalpy_of_homolysis_kcal_per_mol": 75.3}
{"bond": "C-C", "radicals_formed": "[CH2]C + [CH2]N=CCOC", "enthalpy_of_homolysis_kcal_per_mol": 77.5}
{"bond": "C-H", "radicals_formed": "CCCN=C[CH]OC + [H]", "enthalpy_of_homolysis_kcal_per_mol": 82.1}
{"bond": "C-O", "radicals_formed": "CCCN=CC[O] + [CH3]", "enthalpy_of_homolysis_kcal_per_mol": 83.5}
{"bond": "C-C", "radicals_formed": "[CH]=NCCC + [CH2]OC", "enthalpy_of_homolysis_kcal_per_mol": 85.0}
{"bond": "C-H", "radicals_formed": "CC[CH]N=CCOC + [H]", "enthalpy_of_homolysis_kcal_per_mol": 86.0}
{"bond": "C-C", "radicals_formed": "[CH3] + [CH2]CN=CCOC", "enthalpy_of_homolysis_kcal_per_mol": 90.2}
{"bond": "C-H", "radicals_formed": "[CH2]OCC=NCCC + [H]", "enthalpy_of_homolysis_kcal_per_mol": 96.3}
{"bond": "C-H", "radicals_formed": "CCCN=[C]COC + [H]", "enthalpy_of_homolysis_kcal_per_mol": 97.1}
{"bond": "C-H", "radicals_formed": "C[CH]CN=CCOC + [H]", "enthalpy_of_homolysis_kcal_per_mol": 99.5}
{"bond": "C-H", "radicals_formed": "[CH2]CCN=CCOC + [H]", "enthalpy_of_homolysis_kcal_per_mol": 101.5}

## CCCN=Cc1ccc(Cl)cc1

{"bond": "C-C", "radicals_formed": "[CH2]C + [CH2]N=Cc1ccc(Cl)cc1", "enthalpy_of_homolysis_kcal_per_mol": 73.3}
{"bond": "C-N", "radicals_formed": "[CH2]CC + [N]=Cc1ccc(Cl)cc1", "enthalpy_of_homolysis_kcal_per_mol": 78.0}
{"bond": "C-H", "radicals_formed": "CC[CH]N=Cc1ccc(Cl)cc1 + [H]", "enthalpy_of_homolysis_kcal_per_mol": 81.1}
{"bond": "C-C", "radicals_formed": "[CH3] + [CH2]CN=Cc1ccc(Cl)cc1", "enthalpy_of_homolysis_kcal_per_mol": 90.6}
{"bond": "C-Cl", "radicals_formed": "CCCN=Cc1cc[c]cc1 + [Cl]", "enthalpy_of_homolysis_kcal_per_mol": 97.1}
{"bond": "C-H", "radicals_formed": "CCCN=[C]c1ccc(Cl)cc1 + [H]", "enthalpy_of_homolysis_kcal_per_mol": 98.3}
{"bond": "C-H", "radicals_formed": "C[CH]CN=Cc1ccc(Cl)cc1 + [H]", "enthalpy_of_homolysis_kcal_per_mol": 100.1}
{"bond": "C-H", "radicals_formed": "[CH2]CCN=Cc1ccc(Cl)cc1 + [H]", "enthalpy_of_homolysis_kcal_per_mol": 101.6}
{"bond": "C-C", "radicals_formed": "[CH]=NCCC + Clc1cc[c]cc1", "enthalpy_of_homolysis_kcal_per_mol": 106.8}
{"bond": "C-H", "radicals_formed": "CCCN=Cc1[c]cc(Cl)cc1 + [H]", "enthalpy_of_homolysis_kcal_per_mol": 113.2}
{"bond": "C-H", "radicals_formed": "CCCN=Cc1c[c]c(Cl)cc1 + [H]", "enthalpy_of_homolysis_kcal_per_mol": 114.3}

## CCCN=Cc1ccncc1

{"bond": "C-C", "radicals_formed": "[CH2]C + [CH2]N=Cc1ccncc1", "enthalpy_of_homolysis_kcal_per_mol": 73.1}
{"bond": "C-N", "radicals_formed": "[CH2]CC + [N]=Cc1ccncc1", "enthalpy_of_homolysis_kcal_per_mol": 78.0}
{"bond": "C-H", "radicals_formed": "CC[CH]N=Cc1ccncc1 + [H]", "enthalpy_of_homolysis_kcal_per_mol": 80.7}
{"bond": "C-C", "radicals_formed": "[CH3] + [CH2]CN=Cc1ccncc1", "enthalpy_of_homolysis_kcal_per_mol": 90.3}
{"bond": "C-H", "radicals_formed": "CCCN=[C]c1ccncc1 + [H]", "enthalpy_of_homolysis_kcal_per_mol": 98.5}
{"bond": "C-H", "radicals_formed": "C[CH]CN=Cc1ccncc1 + [H]", "enthalpy_of_homolysis_kcal_per_mol": 99.7}
{"bond": "C-H", "radicals_formed": "[CH2]CCN=Cc1ccncc1 + [H]", "enthalpy_of_homolysis_kcal_per_mol": 101.5}
{"bond": "C-C", "radicals_formed": "[CH]=NCCC + [c]1ccncc1", "enthalpy_of_homolysis_kcal_per_mol": 104.5}
{"bond": "C-H", "radicals_formed": "CCCN=Cc1c[c]ncc1 + [H]", "enthalpy_of_homolysis_kcal_per_mol": 107.4}
{"bond": "C-H", "radicals_formed": "CCCN=Cc1[c]cncc1 + [H]", "enthalpy_of_homolysis_kcal_per_mol": 113.1}

## CCN=CCc1ccccc1

{"bond": "C-N", "radicals_formed": "[CH2]C + [N]=CCc1ccccc1", "enthalpy_of_homolysis_kcal_per_mol": 75.3}
{"bond": "C-C", "radicals_formed": "[CH]=NCC + [CH2]c1ccccc1", "enthalpy_of_homolysis_kcal_per_mol": 77.9}
{"bond": "C-C", "radicals_formed": "[CH3] + [CH2]N=CCc1ccccc1", "enthalpy_of_homolysis_kcal_per_mol": 78.9}
{"bond": "C-H", "radicals_formed": "CCN=C[CH]c1ccccc1 + [H]", "enthalpy_of_homolysis_kcal_per_mol": 81.0}
{"bond": "C-H", "radicals_formed": "C[CH]N=CCc1ccccc1 + [H]", "enthalpy_of_homolysis_kcal_per_mol": 86.0}
{"bond": "C-C", "radicals_formed": "[CH2]C=NCC + [c]1ccccc1", "enthalpy_of_homolysis_kcal_per_mol": 91.8}
{"bond": "C-H", "radicals_formed": "CCN=[C]Cc1ccccc1 + [H]", "enthalpy_of_homolysis_kcal_per_mol": 97.5}
{"bond": "C-H", "radicals_formed": "[CH2]CN=CCc1ccccc1 + [H]", "enthalpy_of_homolysis_kcal_per_mol": 102.2}
{"bond": "C-H", "radicals_formed": "CCN=CCc1c[c]ccc1 + [H]", "enthalpy_of_homolysis_kcal_per_mol": 112.5}
{"bond": "C-H", "radicals_formed": "CCN=CCc1[c]cccc1 + [H]", "enthalpy_of_homolysis_kcal_per_mol": 112.6}
{"bond": "C-H", "radicals_formed": "CCN=CCc1cc[c]cc1 + [H]", "enthalpy_of_homolysis_kcal_per_mol": 112.9}

## CN(C)CN=CCCO

{"bond": "C-N", "radicals_formed": "C[N]C + [CH2]N=CCCO", "enthalpy_of_homolysis_kcal_per_mol": 70.6}
{"bond": "C-N", "radicals_formed": "[CH2]N(C)C + [N]=CCCO", "enthalpy_of_homolysis_kcal_per_mol": 70.6}
{"bond": "C-H", "radicals_formed": "CN(C)[CH]N=CCCO + [H]", "enthalpy_of_homolysis_kcal_per_mol": 78.1}
{"bond": "C-C", "radicals_formed": "[CH2]C=NCN(C)C + [CH2]O", "enthalpy_of_homolysis_kcal_per_mol": 78.9}
{"bond": "C-N", "radicals_formed": "[CH3] + C[N]CN=CCCO", "enthalpy_of_homolysis_kcal_per_mol": 80.9}
{"bond": "C-H", "radicals_formed": "CN(C)CN=C[CH]CO + [H]", "enthalpy_of_homolysis_kcal_per_mol": 89.3}
{"bond": "C-H", "radicals_formed": "[CH2]N(C)CN=CCCO + [H]", "enthalpy_of_homolysis_kcal_per_mol": 93.1}
{"bond": "C-C", "radicals_formed": "[CH]=NCN(C)C + [CH2]CO", "enthalpy_of_homolysis_kcal_per_mol": 93.1}
{"bond": "C-H", "radicals_formed": "CN(C)CN=CC[CH]O + [H]", "enthalpy_of_homolysis_kcal_per_mol": 95.1}
{"bond": "C-H", "radicals_formed": "CN(C)CN=[C]CCO + [H]", "enthalpy_of_homolysis_kcal_per_mol": 96.6}
{"bond": "C-O", "radicals_formed": "[CH2]CC=NCN(C)C + [OH]", "enthalpy_of_homolysis_kcal_per_mol": 97.4}
{"bond": "O-H", "radicals_formed": "CN(C)CN=CCC[O] + [H]", "enthalpy_of_homolysis_kcal_per_mol": 108.6}

## CN(C)CN=CCF

{"bond": "C-N", "radicals_formed": "C[N]C + [CH2]N=CCF", "enthalpy_of_homolysis_kcal_per_mol": 69.5}
{"bond": "C-N", "radicals_formed": "[CH2]N(C)C + [N]=CCF", "enthalpy_of_homolysis_kcal_per_mol": 70.0}
{"bond": "C-H", "radicals_formed": "CN(C)[CH]N=CCF + [H]", "enthalpy_of_homolysis_kcal_per_mol": 75.2}
{"bond": "C-N", "radicals_formed": "[CH3] + C[N]CN=CCF", "enthalpy_of_homolysis_kcal_per_mol": 78.9}
{"bond": "C-H", "radicals_formed": "CN(C)CN=C[CH]F + [H]", "enthalpy_of_homolysis_kcal_per_mol": 87.3}
{"bond": "C-C", "radicals_formed": "[CH]=NCN(C)C + [CH2]F", "enthalpy_of_homolysis_kcal_per_mol": 89.4}
{"bond": "C-H", "radicals_formed": "[CH2]N(C)CN=CCF + [H]", "enthalpy_of_homolysis_kcal_per_mol": 93.1}
{"bond": "C-H", "radicals_formed": "CN(C)CN=[C]CF + [H]", "enthalpy_of_homolysis_kcal_per_mol": 96.8}
{"bond": "C-F", "radicals_formed": "[CH2]C=NCN(C)C + [F]", "enthalpy_of_homolysis_kcal_per_mol": 99.4}

## CN=CB(O)O

{"bond": "C-N", "radicals_formed": "[CH3] + [N]=CB(O)O", "enthalpy_of_homolysis_kcal_per_mol": 72.6}
{"bond": "C-H", "radicals_formed": "[CH2]N=CB(O)O + [H]", "enthalpy_of_homolysis_kcal_per_mol": 86.3}
{"bond": "C-H", "radicals_formed": "CN=[C]B(O)O + [H]", "enthalpy_of_homolysis_kcal_per_mol": 94.0}
{"bond": "C-B", "radicals_formed": "[CH]=NC + O[B]O", "enthalpy_of_homolysis_kcal_per_mol": 103.5}
{"bond": "O-H", "radicals_formed": "CN=CB([O])O + [H]", "enthalpy_of_homolysis_kcal_per_mol": 112.0}
{"bond": "B-O", "radicals_formed": "CN=C[B]O + [OH]", "enthalpy_of_homolysis_kcal_per_mol": 153.7}